**Weakest bonds of unstable molecules (computed, gas phase, 298.15 K, machine-learned potential, ±2 kJ/mol)**

molecule                       weakest bond  bond dissociation enthalpy (kJ/mol)
COc1ccc(C(C)O[N+](=O)[O-])cc1  N-O           180
CC(=O)OOCC1CO1                 O-O           158